**Computed bond dissociation enthalpies (gas phase, 298.15 K, ±0.6 kcal/mol)**

**C=C(COC=CC(C)(C)C)N(C)C**

{"bond": "C-O", "radicals_formed": "[CH2]C(=C)N(C)C + CC(C)(C)C=C[O]", "bond_dissociation_enthalpy_kcal_per_mol": 51.2}
{"bond": "C-N", "radicals_formed": "C=C(COC=CC(C)(C)C)[N]C + [CH3] (methyl radical)", "bond_dissociation_enthalpy_kcal_per_mol": 68.9}
{"bond": "C-C", "radicals_formed": "C=C(COC=C[C](C)C)N(C)C + [CH3] (methyl radical)", "bond_dissociation_enthalpy_kcal_per_mol": 72.9}
{"bond": "C-H", "radicals_formed": "C=C([CH]OC=CC(C)(C)C)N(C)C + [H] (hydrogen atom)", "bond_dissociation_enthalpy_kcal_per_mol": 87.5}
{"bond": "C-H", "radicals_formed": "[CH2]N(C)C(=C)COC=CC(C)(C)C + [H] (hydrogen atom)", "bond_dissociation_enthalpy_kcal_per_mol": 90.6}
{"bond": "C-N", "radicals_formed": "C=[C]COC=CC(C)(C)C + C[N]C", "bond_dissociation_enthalpy_kcal_per_mol": 93.6}
{"bond": "C-C", "radicals_formed": "C=[C]N(C)C + [CH2]OC=CC(C)(C)C", "bond_dissociation_enthalpy_kcal_per_mol": 94.2}
{"bond": "C-O", "radicals_formed": "C=C(C[O])N(C)C + [CH]=CC(C)(C)C", "bond_dissociation_enthalpy_kcal_per_mol": 99.1}
{"bond": "C-C", "radicals_formed": "[CH]=COCC(=C)N(C)C + C[C](C)C (tert-butyl radical)", "bond_dissociation_enthalpy_kcal_per_mol": 99.4}
{"bond": "C-H", "radicals_formed": "[CH2]C(C)(C)C=COCC(=C)N(C)C + [H] (hydrogen atom)", "bond_dissociation_enthalpy_kcal_per_mol": 102.3}
{"bond": "C-H", "radicals_formed": "C=C(CO[C]=CC(C)(C)C)N(C)C + [H] (hydrogen atom)", "bond_dissociation_enthalpy_kcal_per_mol": 108.1}
{"bond": "C-H", "radicals_formed": "C=C(COC=[C]C(C)(C)C)N(C)C + [H] (hydrogen atom)", "bond_dissociation_enthalpy_kcal_per_mol": 109.1}
{"bond": "C-H", "radicals_formed": "[CH]=C(COC=CC(C)(C)C)N(C)C + [H] (hydrogen atom)", "bond_dissociation_enthalpy_kcal_per_mol": 113.2}

**C=C(COC=CC(C)=O)C(N)=O**

{"bond": "C-O", "radicals_formed": "[CH2]C(=C)C(N)=O + CC(=O)C=C[O]", "bond_dissociation_enthalpy_kcal_per_mol": 53.3}
{"bond": "C-C", "radicals_formed": "C=C(COC=C[C]=O)C(N)=O + [CH3] (methyl radical)", "bond_dissociation_enthalpy_kcal_per_mol": 83.2}
{"bond": "C-H", "radicals_formed": "C=C([CH]OC=CC(C)=O)C(N)=O + [H] (hydrogen atom)", "bond_dissociation_enthalpy_kcal_per_mol": 84.5}
{"bond": "C-H", "radicals_formed": "[CH2]C(=O)C=COCC(=C)C(N)=O + [H] (hydrogen atom)", "bond_dissociation_enthalpy_kcal_per_mol": 96.1}
{"bond": "C-N", "radicals_formed": "C=C([C]=O)COC=CC(C)=O + [NH2] (amino radical)", "bond_dissociation_enthalpy_kcal_per_mol": 98.3}
{"bond": "C-C", "radicals_formed": "C=[C]COC=CC(C)=O + N[C]=O", "bond_dissociation_enthalpy_kcal_per_mol": 98.4}
{"bond": "C-C", "radicals_formed": "C=[C]C(N)=O + [CH2]OC=CC(C)=O", "bond_dissociation_enthalpy_kcal_per_mol": 99.2}
{"bond": "C-C", "radicals_formed": "[CH]=COCC(=C)C(N)=O + C[C]=O (acetyl radical)", "bond_dissociation_enthalpy_kcal_per_mol": 99.4}
{"bond": "C-O", "radicals_formed": "C=C(C[O])C(N)=O + [CH]=CC(C)=O", "bond_dissociation_enthalpy_kcal_per_mol": 102.1}
{"bond": "C-H", "radicals_formed": "C=C(CO[C]=CC(C)=O)C(N)=O + [H] (hydrogen atom)", "bond_dissociation_enthalpy_kcal_per_mol": 106.9}
{"bond": "C-H", "radicals_formed": "[CH]=C(COC=CC(C)=O)C(N)=O + [H] (hydrogen atom)", "bond_dissociation_enthalpy_kcal_per_mol": 110.4}
{"bond": "N-H", "radicals_formed": "C=C(COC=CC(C)=O)C([NH])=O + [H] (hydrogen atom)", "bond_dissociation_enthalpy_kcal_per_mol": 110.9}
{"bond": "C-H", "radicals_formed": "C=C(COC=[C]C(C)=O)C(N)=O + [H] (hydrogen atom)", "bond_dissociation_enthalpy_kcal_per_mol": 112.1}

**C=C(COC=CC(C)=O)CC(=O)O**

{"bond": "C-O", "radicals_formed": "[CH2]C(=C)CC(=O)O + CC(=O)C=C[O]", "bond_dissociation_enthalpy_kcal_per_mol": 54.2}
{"bond": "C-C", "radicals_formed": "[CH2]C(=C)COC=CC(C)=O + O=[C]O", "bond_dissociation_enthalpy_kcal_per_mol": 80.2}
{"bond": "C-C", "radicals_formed": "C=C(COC=C[C]=O)CC(=O)O + [CH3] (methyl radical)", "bond_dissociation_enthalpy_kcal_per_mol": 83.2}
{"bond": "C-H", "radicals_formed": "C=C([CH]C(=O)O)COC=CC(C)=O + [H] (hydrogen atom)", "bond_dissociation_enthalpy_kcal_per_mol": 85.7}
{"bond": "C-H", "radicals_formed": "C=C([CH]OC=CC(C)=O)CC(=O)O + [H] (hydrogen atom)", "bond_dissociation_enthalpy_kcal_per_mol": 86.1}
{"bond": "C-H", "radicals_formed": "[CH2]C(=O)C=COCC(=C)CC(=O)O + [H] (hydrogen atom)", "bond_dissociation_enthalpy_kcal_per_mol": 95.9}
{"bond": "C-C", "radicals_formed": "C=[C]COC=CC(C)=O + [CH2]C(=O)O", "bond_dissociation_enthalpy_kcal_per_mol": 97.4}
{"bond": "C-C", "radicals_formed": "C=[C]CC(=O)O + [CH2]OC=CC(C)=O", "bond_dissociation_enthalpy_kcal_per_mol": 99.6}
{"bond": "C-C", "radicals_formed": "[CH]=COCC(=C)CC(=O)O + C[C]=O (acetyl radical)", "bond_dissociation_enthalpy_kcal_per_mol": 100.5}
{"bond": "C-O", "radicals_formed": "C=C(C[O])CC(=O)O + [CH]=CC(C)=O", "bond_dissociation_enthalpy_kcal_per_mol": 102.0}
{"bond": "C-H", "radicals_formed": "C=C(CO[C]=CC(C)=O)CC(=O)O + [H] (hydrogen atom)", "bond_dissociation_enthalpy_kcal_per_mol": 108.4}
{"bond": "C-O", "radicals_formed": "C=C(C[C]=O)COC=CC(C)=O + [OH] (hydroxyl radical)", "bond_dissociation_enthalpy_kcal_per_mol": 109.5}
{"bond": "O-H", "radicals_formed": "C=C(COC=CC(C)=O)CC([O])=O + [H] (hydrogen atom)", "bond_dissociation_enthalpy_kcal_per_mol": 110.3}
{"bond": "C-H", "radicals_formed": "C=C(COC=[C]C(C)=O)CC(=O)O + [H] (hydrogen atom)", "bond_dissociation_enthalpy_kcal_per_mol": 112.3}
{"bond": "C-H", "radicals_formed": "[CH]=C(COC=CC(C)=O)CC(=O)O + [H] (hydrogen atom)", "bond_dissociation_enthalpy_kcal_per_mol": 112.7}

**C=C(COC=CC(C)=O)CC(C)=O**

{"bond": "C-O", "radicals_formed": "[CH2]C(=C)CC(C)=O + CC(=O)C=C[O]", "bond_dissociation_enthalpy_kcal_per_mol": 53.7}
{"bond": "C-C", "radicals_formed": "[CH2]C(=C)COC=CC(C)=O + C[C]=O (acetyl radical)", "bond_dissociation_enthalpy_kcal_per_mol": 71.3}
{"bond": "C-C", "radicals_formed": "C=C(COC=C[C]=O)CC(C)=O + [CH3] (methyl radical)", "bond_dissociation_enthalpy_kcal_per_mol": 83.2}
{"bond": "C-H", "radicals_formed": "C=C([CH]C(C)=O)COC=CC(C)=O + [H] (hydrogen atom)", "bond_dissociation_enthalpy_kcal_per_mol": 85.0}
{"bond": "C-C", "radicals_formed": "C=C(C[C]=O)COC=CC(C)=O + [CH3] (methyl radical)", "bond_dissociation_enthalpy_kcal_per_mol": 85.1}
{"bond": "C-H", "radicals_formed": "C=C([CH]OC=CC(C)=O)CC(C)=O + [H] (hydrogen atom)", "bond_dissociation_enthalpy_kcal_per_mol": 85.8}
{"bond": "C-C", "radicals_formed": "C=[C]COC=CC(C)=O + [CH2]C(C)=O", "bond_dissociation_enthalpy_kcal_per_mol": 95.9}
{"bond": "C-H", "radicals_formed": "[CH2]C(=O)C=COCC(=C)CC(C)=O + [H] (hydrogen atom)", "bond_dissociation_enthalpy_kcal_per_mol": 96.2}
{"bond": "C-H", "radicals_formed": "[CH2]C(=O)CC(=C)COC=CC(C)=O + [H] (hydrogen atom)", "bond_dissociation_enthalpy_kcal_per_mol": 96.5}
{"bond": "C-C", "radicals_formed": "C=[C]CC(C)=O + [CH2]OC=CC(C)=O", "bond_dissociation_enthalpy_kcal_per_mol": 99.2}
{"bond": "C-C", "radicals_formed": "[CH]=COCC(=C)CC(C)=O + C[C]=O (acetyl radical)", "bond_dissociation_enthalpy_kcal_per_mol": 99.5}
{"bond": "C-O", "radicals_formed": "C=C(C[O])CC(C)=O + [CH]=CC(C)=O", "bond_dissociation_enthalpy_kcal_per_mol": 101.9}
{"bond": "C-H", "radicals_formed": "C=C(CO[C]=CC(C)=O)CC(C)=O + [H] (hydrogen atom)", "bond_dissociation_enthalpy_kcal_per_mol": 109.5}
{"bond": "C-H", "radicals_formed": "C=C(COC=[C]C(C)=O)CC(C)=O + [H] (hydrogen atom)", "bond_dissociation_enthalpy_kcal_per_mol": 112.3}
{"bond": "C-H", "radicals_formed": "[CH]=C(COC=CC(C)=O)CC(C)=O + [H] (hydrogen atom)", "bond_dissociation_enthalpy_kcal_per_mol": 112.5}

**C=C(COC=CC(C)C)Oc1ccccc1**

{"bond": "C-O", "radicals_formed": "[CH2]C(=C)Oc1ccccc1 + CC(C)C=C[O]", "bond_dissociation_enthalpy_kcal_per_mol": 48.7}
{"bond": "C-C", "radicals_formed": "C=C(COC=C[CH]C)Oc1ccccc1 + [CH3] (methyl radical)", "bond_dissociation_enthalpy_kcal_per_mol": 74.5}
{"bond": "C-O", "radicals_formed": "C=C([O])COC=CC(C)C + [c]1ccccc1 (phenyl radical)", "bond_dissociation_enthalpy_kcal_per_mol": 76.7}
{"bond": "C-O", "radicals_formed": "C=[C]COC=CC(C)C + [O]c1ccccc1 (phenoxy radical)", "bond_dissociation_enthalpy_kcal_per_mol": 79.2}
{"bond": "C-H", "radicals_formed": "C=C(COC=C[C](C)C)Oc1ccccc1 + [H] (hydrogen atom)", "bond_dissociation_enthalpy_kcal_per_mol": 83.6}
{"bond": "C-H", "radicals_formed": "C=C([CH]OC=CC(C)C)Oc1ccccc1 + [H] (hydrogen atom)", "bond_dissociation_enthalpy_kcal_per_mol": 85.9}
{"bond": "C-C", "radicals_formed": "C=[C]Oc1ccccc1 + [CH2]OC=CC(C)C", "bond_dissociation_enthalpy_kcal_per_mol": 97.2}
{"bond": "C-C", "radicals_formed": "[CH]=COCC(=C)Oc1ccccc1 + C[CH]C (isopropyl radical)", "bond_dissociation_enthalpy_kcal_per_mol": 99.4}
{"bond": "C-O", "radicals_formed": "C=C(C[O])Oc1ccccc1 + [CH]=CC(C)C", "bond_dissociation_enthalpy_kcal_per_mol": 100.1}
{"bond": "C-H", "radicals_formed": "[CH2]C(C)C=COCC(=C)Oc1ccccc1 + [H] (hydrogen atom)", "bond_dissociation_enthalpy_kcal_per_mol": 101.9}
{"bond": "C-H", "radicals_formed": "C=C(CO[C]=CC(C)C)Oc1ccccc1 + [H] (hydrogen atom)", "bond_dissociation_enthalpy_kcal_per_mol": 109.0}
{"bond": "C-H", "radicals_formed": "C=C(COC=[C]C(C)C)Oc1ccccc1 + [H] (hydrogen atom)", "bond_dissociation_enthalpy_kcal_per_mol": 109.1}
{"bond": "C-H", "radicals_formed": "C=C(COC=CC(C)C)Oc1c[c]ccc1 + [H] (hydrogen atom)", "bond_dissociation_enthalpy_kcal_per_mol": 112.8}
{"bond": "C-H", "radicals_formed": "C=C(COC=CC(C)C)Oc1cc[c]cc1 + [H] (hydrogen atom)", "bond_dissociation_enthalpy_kcal_per_mol": 113.4}
{"bond": "C-H", "radicals_formed": "C=C(COC=CC(C)C)Oc1[c]cccc1 + [H] (hydrogen atom)", "bond_dissociation_enthalpy_kcal_per_mol": 114.2}
{"bond": "C-H", "radicals_formed": "[CH]=C(COC=CC(C)C)Oc1ccccc1 + [H] (hydrogen atom)", "bond_dissociation_enthalpy_kcal_per_mol": 114.4}

**C=C(COC=CC(F)(F)F)c1ccco1**

{"bond": "C-O", "radicals_formed": "[CH2]C(=C)c1ccco1 + [O]C=CC(F)(F)F", "bond_dissociation_enthalpy_kcal_per_mol": 57.3}
{"bond": "C-H", "radicals_formed": "C=C([CH]OC=CC(F)(F)F)c1ccco1 + [H] (hydrogen atom)", "bond_dissociation_enthalpy_kcal_per_mol": 86.1}
{"bond": "C-C", "radicals_formed": "C=[C]c1ccco1 + [CH2]OC=CC(F)(F)F", "bond_dissociation_enthalpy_kcal_per_mol": 93.8}
{"bond": "C-O", "radicals_formed": "C=C(C[O])c1ccco1 + [CH]=CC(F)(F)F", "bond_dissociation_enthalpy_kcal_per_mol": 103.2}
{"bond": "C-H", "radicals_formed": "C=C(CO[C]=CC(F)(F)F)c1ccco1 + [H] (hydrogen atom)", "bond_dissociation_enthalpy_kcal_per_mol": 110.1}
{"bond": "C-C", "radicals_formed": "[CH]=COCC(=C)c1ccco1 + F[C](F)F", "bond_dissociation_enthalpy_kcal_per_mol": 112.4}
{"bond": "C-H", "radicals_formed": "[CH]=C(COC=CC(F)(F)F)c1ccco1 + [H] (hydrogen atom)", "bond_dissociation_enthalpy_kcal_per_mol": 113.5}
{"bond": "C-H", "radicals_formed": "C=C(COC=[C]C(F)(F)F)c1ccco1 + [H] (hydrogen atom)", "bond_dissociation_enthalpy_kcal_per_mol": 115.3}
{"bond": "C-H", "radicals_formed": "C=C(COC=CC(F)(F)F)c1[c]cco1 + [H] (hydrogen atom)", "bond_dissociation_enthalpy_kcal_per_mol": 119.9}
{"bond": "C-H", "radicals_formed": "C=C(COC=CC(F)(F)F)c1cc[c]o1 + [H] (hydrogen atom)", "bond_dissociation_enthalpy_kcal_per_mol": 119.9}
{"bond": "C-H", "radicals_formed": "C=C(COC=CC(F)(F)F)c1c[c]co1 + [H] (hydrogen atom)", "bond_dissociation_enthalpy_kcal_per_mol": 120.1}
{"bond": "C-F", "radicals_formed": "C=C(COC=C[C](F)F)c1ccco1 + [F] (fluorine atom)", "bond_dissociation_enthalpy_kcal_per_mol": 120.2}
{"bond": "C-C", "radicals_formed": "C=[C]COC=CC(F)(F)F + [c]1ccco1", "bond_dissociation_enthalpy_kcal_per_mol": 125.2}

**C=C(COC=CC(F)F)C(=O)OC**

{"bond": "C-O", "radicals_formed": "[CH2]C(=C)C(=O)OC + [O]C=CC(F)F", "bond_dissociation_enthalpy_kcal_per_mol": 54.6}
{"bond": "C-H", "radicals_formed": "C=C([CH]OC=CC(F)F)C(=O)OC + [H] (hydrogen atom)", "bond_dissociation_enthalpy_kcal_per_mol": 85.0}
{"bond": "C-O", "radicals_formed": "C=C(COC=CC(F)F)C([O])=O + [CH3] (methyl radical)", "bond_dissociation_enthalpy_kcal_per_mol": 89.0}
{"bond": "C-H", "radicals_formed": "C=C(COC=C[C](F)F)C(=O)OC + [H] (hydrogen atom)", "bond_dissociation_enthalpy_kcal_per_mol": 94.6}
{"bond": "C-O", "radicals_formed": "C=C([C]=O)COC=CC(F)F + C[O] (methoxy radical)", "bond_dissociation_enthalpy_kcal_per_mol": 100.3}
{"bond": "C-H", "radicals_formed": "[CH2]OC(=O)C(=C)COC=CC(F)F + [H] (hydrogen atom)", "bond_dissociation_enthalpy_kcal_per_mol": 101.2}
{"bond": "C-C", "radicals_formed": "C=[C]C(=O)OC + [CH2]OC=CC(F)F", "bond_dissociation_enthalpy_kcal_per_mol": 101.6}
{"bond": "C-O", "radicals_formed": "C=C(C[O])C(=O)OC + [CH]=CC(F)F", "bond_dissociation_enthalpy_kcal_per_mol": 102.2}
{"bond": "C-C", "radicals_formed": "C=[C]COC=CC(F)F + CO[C]=O", "bond_dissociation_enthalpy_kcal_per_mol": 104.5}
{"bond": "C-C", "radicals_formed": "[CH]=COCC(=C)C(=O)OC + F[CH]F", "bond_dissociation_enthalpy_kcal_per_mol": 108.0}
{"bond": "C-F", "radicals_formed": "C=C(COC=C[CH]F)C(=O)OC + [F] (fluorine atom)", "bond_dissociation_enthalpy_kcal_per_mol": 108.7}
{"bond": "C-H", "radicals_formed": "C=C(CO[C]=CC(F)F)C(=O)OC + [H] (hydrogen atom)", "bond_dissociation_enthalpy_kcal_per_mol": 111.4}
{"bond": "C-H", "radicals_formed": "[CH]=C(COC=CC(F)F)C(=O)OC + [H] (hydrogen atom)", "bond_dissociation_enthalpy_kcal_per_mol": 113.5}
{"bond": "C-H", "radicals_formed": "C=C(COC=[C]C(F)F)C(=O)OC + [H] (hydrogen atom)", "bond_dissociation_enthalpy_kcal_per_mol": 114.5}

**C=C(COC=CC(N)=O)C(N)=O**

{"bond": "C-O", "radicals_formed": "[CH2]C(=C)C(N)=O + NC(=O)C=C[O]", "bond_dissociation_enthalpy_kcal_per_mol": 51.4}
{"bond": "C-H", "radicals_formed": "C=C([CH]OC=CC(N)=O)C(N)=O + [H] (hydrogen atom)", "bond_dissociation_enthalpy_kcal_per_mol": 84.3}
{"bond": "C-N", "radicals_formed": "C=C(COC=C[C]=O)C(N)=O + [NH2] (amino radical)", "bond_dissociation_enthalpy_kcal_per_mol": 96.8}
{"bond": "C-C", "radicals_formed": "C=[C]COC=CC(N)=O + N[C]=O", "bond_dissociation_enthalpy_kcal_per_mol": 97.9}
{"bond": "C-N", "radicals_formed": "C=C([C]=O)COC=CC(N)=O + [NH2] (amino radical)", "bond_dissociation_enthalpy_kcal_per_mol": 98.3}
{"bond": "C-C", "radicals_formed": "C=[C]C(N)=O + [CH2]OC=CC(N)=O", "bond_dissociation_enthalpy_kcal_per_mol": 99.2}
{"bond": "C-O", "radicals_formed": "C=C(C[O])C(N)=O + [CH]=CC(N)=O", "bond_dissociation_enthalpy_kcal_per_mol": 102.3}
{"bond": "C-C", "radicals_formed": "[CH]=COCC(=C)C(N)=O + N[C]=O", "bond_dissociation_enthalpy_kcal_per_mol": 102.6}
{"bond": "C-H", "radicals_formed": "C=C(CO[C]=CC(N)=O)C(N)=O + [H] (hydrogen atom)", "bond_dissociation_enthalpy_kcal_per_mol": 106.8}
{"bond": "C-H", "radicals_formed": "[CH]=C(COC=CC(N)=O)C(N)=O + [H] (hydrogen atom)", "bond_dissociation_enthalpy_kcal_per_mol": 110.4}
{"bond": "N-H", "radicals_formed": "C=C(COC=CC(N)=O)C([NH])=O + [H] (hydrogen atom)", "bond_dissociation_enthalpy_kcal_per_mol": 110.9}
{"bond": "N-H", "radicals_formed": "C=C(COC=CC([NH])=O)C(N)=O + [H] (hydrogen atom)", "bond_dissociation_enthalpy_kcal_per_mol": 110.9}
{"bond": "C-H", "radicals_formed": "C=C(COC=[C]C(N)=O)C(N)=O + [H] (hydrogen atom)", "bond_dissociation_enthalpy_kcal_per_mol": 111.7}